Effects of one substituent (computed, isolated molecules, 298.15 K, from a machine-learned potential, ±3 kJ/mol)

Bond dissociation enthalpy:

substituent     molecule                   product                            bond dissociation enthalpy (kJ/mol)
amino           Nc1c[nH]c(S)n1             Nc1[c][nH]c(S)n1 + [H]             458.7
hydroxy         Oc1c[nH]c(S)n1             Oc1[c][nH]c(S)n1 + [H]             482.6
acetamido       CC(=O)Nc1c[nH]c(S)n1       CC(=O)Nc1[c][nH]c(S)n1 + [H]       491.4
fluoro          Fc1c[nH]c(S)n1             Fc1[c][nH]c(S)n1 + [H]             500.1
phenyl          Sc1nc(-c2ccccc2)c[nH]1     Sc1nc(-c2ccccc2)[c][nH]1 + [H]     500.3
isopropyl       CC(C)c1c[nH]c(S)n1         CC(C)c1[c][nH]c(S)n1 + [H]         500.5
vinyl           C=Cc1c[nH]c(S)n1           C=Cc1[c][nH]c(S)n1 + [H]           500.7
ethyl           CCc1c[nH]c(S)n1            CCc1[c][nH]c(S)n1 + [H]            501.7
methyl          Cc1c[nH]c(S)n1             Cc1[c][nH]c(S)n1 + [H]             501.8
benzyl          Sc1nc(Cc2ccccc2)c[nH]1     Sc1nc(Cc2ccccc2)[c][nH]1 + [H]     502.3
aminomethyl     NCc1c[nH]c(S)n1            NCc1[c][nH]c(S)n1 + [H]            502.4
hydroxymethyl   OCc1c[nH]c(S)n1            OCc1[c][nH]c(S)n1 + [H]            503.8
ethynyl         C#Cc1c[nH]c(S)n1           C#Cc1[c][nH]c(S)n1 + [H]           506.2
acetoxy         CC(=O)Oc1c[nH]c(S)n1       CC(=O)Oc1[c][nH]c(S)n1 + [H]       507.4
formyl          O=Cc1c[nH]c(S)n1           O=Cc1[c][nH]c(S)n1 + [H]           510.0
acetyl          CC(=O)c1c[nH]c(S)n1        CC(=O)c1[c][nH]c(S)n1 + [H]        510.1
cyano           N#Cc1c[nH]c(S)n1           N#Cc1[c][nH]c(S)n1 + [H]           510.3
carboxy         O=C(O)c1c[nH]c(S)n1        O=C(O)c1[c][nH]c(S)n1 + [H]        513.5
methylsulfonyl  CS(=O)(=O)c1c[nH]c(S)n1    CS(=O)(=O)c1[c][nH]c(S)n1 + [H]    513.6
nitro           O=[N+]([O-])c1c[nH]c(S)n1  O=[N+]([O-])c1[c][nH]c(S)n1 + [H]  514.6

Hydration of the carbonyl group with O:

substituent       molecule                     product                        reaction enthalpy (kJ/mol)
trifluoromethoxy  O=CC(COC(F)(F)F)c1ccncc1     OC(O)C(COC(F)(F)F)c1ccncc1     -38.4
cyano             N#CCC(C=O)c1ccncc1           N#CCC(c1ccncc1)C(O)O           -35.5
H                 CC(C=O)c1ccncc1              CC(c1ccncc1)C(O)O              -34.2
isopropenyl       C=C(C)CC(C=O)c1ccncc1        C=C(C)CC(c1ccncc1)C(O)O        -33.9
hydroxy           O=CC(CO)c1ccncc1             OCC(c1ccncc1)C(O)O             -33.4
4-methoxyphenyl   COc1ccc(CC(C=O)c2ccncc2)cc1  COc1ccc(CC(c2ccncc2)C(O)O)cc1  -30.8

Hydrogenation of the C#C bond to C=C with [H][H]:

substituent  molecule                  product                   reaction enthalpy (kJ/mol)
nitro        O=[N+]([O-])CC#Cc1ccncc1  O=[N+]([O-])CC=Cc1ccncc1  -185.1
methylthio   CSCC#Cc1ccncc1            CSCC=Cc1ccncc1            -175.5
carboxy      O=C(O)CC#Cc1ccncc1        O=C(O)CC=Cc1ccncc1        -175.3
2-furyl      C(#Cc1ccncc1)Cc1ccco1     C(=Cc1ccncc1)Cc1ccco1     -174.0
cyclopropyl  C(#Cc1ccncc1)CC1CC1       C(=Cc1ccncc1)CC1CC1       -166.6
H            CC#Cc1ccncc1              CC=Cc1ccncc1              -165.4